Reaction energies (computed, isolated molecules, 298.15 K, ±0.03 eV):

reaction: type; ΔH (eV)
CC(CC#N)CCc1ccccc1 + C = CC + N#CCCCCc1ccccc1: exchange of groups with methane; 0.204
CC(CC#N)CN(C)C + O = CC(CC(N)=O)CN(C)C: addition of water to the C≡N bond; -0.768
CC(CC#N)C[N+](=O)[O-] + ClCl = CC(CC#N)C(Cl)[N+](=O)[O-] + Cl: chlorination of a saturated carbon; -1.080